**Electron affinities of radicals, calculated (gas phase, 298.15 K, ±0.5 kcal/mol)**

radical,anion,electron affinity (kcal/mol)
COOC(=O)[CH]C1CC1,COOC(=O)[CH-]C1CC1,40.4
CP(C)c1ccc([CH]C(=O)O)[nH]1,CP(C)c1ccc([CH-]C(=O)O)[nH]1,45.7
CP(C)C1=CC=C(CC(=O)O)[N]1,CP(C)c1ccc(CC(=O)O)[n-]1,70.4